## Conformers (calculated, isolated molecules, atoms numbered as in the SMILES, hydrogens last, machine-learned potential, ±0.4 kJ/mol)

### CC(=O)[C@@H]1C[C@@H]2CSC[C@@H](N)[C@H]2O1

| conformer | shape | energy above the lowest (kJ/mol) |
| --- | --- | --- |
| 1 | C1-C2-C4-C5 145°; C9-C10-N11-H26 169°; C5 on C6 equatorial; N11 on C10 axial; O13 on C12 equatorial | 0.0 |
| 2 | C1-C2-C4-C5 -80°; C9-C10-N11-H26 170°; C5 on C6 equatorial; N11 on C10 axial; O13 on C12 equatorial | 4.5 |
| 3 | C1-C2-C4-C5 95°; C9-C10-N11-H26 -62°; C5 on C6 equatorial; N11 on C10 axial; O13 on C12 equatorial | 5.9 |
| 4 | C1-C2-C4-C5 -79°; C9-C10-N11-H26 -62°; C5 on C6 equatorial; N11 on C10 axial; O13 on C12 equatorial | 11.7 |
| 5 | C1-C2-C4-C5 93°; C9-C10-N11-H26 -65° | 19.3 |

### CCC(=O)SCc1ccc([N+](=O)[O-])cc1

| conformer | shape | energy above the lowest (kJ/mol) |
| --- | --- | --- |
| 1 | C1-C2-C3-O4 20°; C2-C3-S5-C6 -174°; C3-S5-C6-C7 85°; S5-C6-C7-C8 82°; C9-C10-N11-O12 1° | 0.0 |
| 2 | C1-C2-C3-O4 74°; C2-C3-S5-C6 175°; C3-S5-C6-C7 -88°; S5-C6-C7-C8 90°; C9-C10-N11-O12 178° | 0.3 |
| 3 | C1-C2-C3-O4 47°; C2-C3-S5-C6 -178°; C3-S5-C6-C7 92°; S5-C6-C7-C8 92°; C9-C10-N11-O12 1° | 0.5 |
| 4 | C1-C2-C3-O4 -3°; C2-C3-S5-C6 -178°; C3-S5-C6-C7 85°; S5-C6-C7-C8 80°; C9-C10-N11-O12 1° | 0.5 |
| 5 | C1-C2-C3-O4 -13°; C2-C3-S5-C6 179°; C3-S5-C6-C7 87°; S5-C6-C7-C8 82°; C9-C10-N11-O12 -1° | 0.5 |

### CN(C)[C@@H]1[C@@H](B(O)O)CN[C@@H]2OCC[C@@]21S(N)(=O)=O

| conformer | shape | energy above the lowest (kJ/mol) |
| --- | --- | --- |
| 1 | C1-N2-C4-C5 46°; C4-C5-B6-O7 67°; C5-B6-O7-H28 1°; C5-B6-O8-H29 -179°; C14-C15-S16-N17 73°; hydrogen bond O7-H···N10 2.30 Å | 0.0 |
| 2 | C1-N2-C4-C5 79°; C4-C5-B6-O7 -101°; C5-B6-O7-H28 7°; C5-B6-O8-H29 -2°; C14-C15-S16-N17 65°; hydrogen bond O8-H···N10 2.24 Å | 9.7 |
| 3 | C1-N2-C4-C5 26°; C4-C5-B6-O7 50°; C5-B6-O7-H28 178°; C5-B6-O8-H29 -177°; C14-C15-S16-N17 42°; N2 on C4 equatorial; B6 on C5 equatorial; O12 on C11 equatorial; C14 on C15 axial; S16 on C15 equatorial | 21.7 |
| 4 | C1-N2-C4-C5 51°; C4-C5-B6-O7 -42°; C5-B6-O7-H28 -169°; C5-B6-O8-H29 176°; C14-C15-S16-N17 173° | 24.1 |
| 5 | C1-N2-C4-C5 -117°; C4-C5-B6-O7 -149°; C5-B6-O7-H28 -175°; C5-B6-O8-H29 176°; C14-C15-S16-N17 63° | 34.7 |

### CN(C)[C@@H]1[C@@H](B(O)O)CN[C@@H]2OCC[C@]21S(N)(=O)=O

| conformer | shape | energy above the lowest (kJ/mol) |
| --- | --- | --- |
| 1 | C1-N2-C4-C5 -37°; C4-C5-B6-O7 -148°; C5-B6-O7-H28 5°; C5-B6-O8-H29 174°; C14-C15-S16-N17 66°; N2 on C4 equatorial; B6 on C5 equatorial; O12 on C11 equatorial; C14 on C15 equatorial; S16 on C15 axial; hydrogen bond N17-H···N2 2.18 Å | 0.0 |
| 2 | C1-N2-C4-C5 -171°; C4-C5-B6-O7 -19°; C5-B6-O7-H28 -4°; C5-B6-O8-H29 0°; C14-C15-S16-N17 -67°; N2 on C4 equatorial; B6 on C5 equatorial; O12 on C11 equatorial; C14 on C15 equatorial; S16 on C15 axial; hydrogen bond O7-H···N2 1.83 Å | 1.0 |
| 3 | C1-N2-C4-C5 32°; C4-C5-B6-O7 55°; C5-B6-O7-H28 177°; C5-B6-O8-H29 4°; C14-C15-S16-N17 -52°; N2 on C4 equatorial; B6 on C5 equatorial; O12 on C11 equatorial; C14 on C15 equatorial; S16 on C15 axial; hydrogen bond N10-H···O19 2.18 Å; hydrogen bond N17-H···O12 2.15 Å | 2.3 |
| 4 | C1-N2-C4-C5 1°; C4-C5-B6-O7 35°; C5-B6-O7-H28 -4°; C5-B6-O8-H29 7°; C14-C15-S16-N17 -100°; N2 on C4 equatorial; B6 on C5 equatorial; O12 on C11 equatorial; C14 on C15 equatorial; S16 on C15 axial; hydrogen bond N17-H···N10 2.21 Å | 14.4 |
| 5 | C1-N2-C4-C5 -32°; C4-C5-B6-O7 42°; C5-B6-O7-H28 -3°; C5-B6-O8-H29 -175°; C14-C15-S16-N17 58°; N2 on C4 equatorial; B6 on C5 equatorial; O12 on C11 equatorial; C14 on C15 equatorial; S16 on C15 axial | 19.8 |